## Computed reaction enthalpies from bond strengths (gas phase, 298.15 K, bond dissociation enthalpies in kJ/mol, ±3 kJ/mol)

CN(C)c1coc(Cc2ccccc2)n1 + chlorine, ClCl -> CN(C)c1coc(Cl)n1 + chloromethylbenzene, ClCc1ccccc1: ΔH -56.8 kJ/mol
  broken: C-C in CN(C)c1coc(Cc2ccccc2)n1 417.1, Cl-Cl in chlorine, ClCl 242.0
  formed: C-Cl in CN(C)c1coc(Cl)n1 416.3, C-Cl in chloromethylbenzene, ClCc1ccccc1 299.6